One bond to hydrogen stretched or pressed: calculated positions (Å) and forces (kcal/mol/Å, ±0.2); atoms in the order of the SMILES, hydrogens last

molecule                        bond     relaxed length (Å)  length (Å)  force on H, away from its neighbour (kcal/mol/Å)  energy above the relaxed shape (kcal/mol)
CC(C)(C)[C@H]1C(=O)OC[C@@H]1CF  C3–H16   1.088               1.000       87.1                                              3.5
CC(=O)Nc1cccnc1CCl              C8–H19   1.083               0.952       153.4                                             8.7
CS/N=C\C=C/c1ccc(C)cc1          C6–H19   1.085               1.410       -106.5                                            23.4
C#CC/C=C/[C@H](OC=C)C(C)=O      C11–H22  1.085               1.411       -107.7                                            23.6
CC(=O)NCC(=O)CS                 N4–H13   1.005               0.925       110.0                                             4.1
C[C@H](Cc1ccc(F)cc1)OC(=O)CCN   N16–H31  1.010               0.889       185.7                                             9.9

## CC(C)(C)[C@H]1C(=O)OC[C@@H]1CF

atom  x (Å)   y (Å)   z (Å)   Fx (kcal/mol/Å)  Fy (kcal/mol/Å)  Fz (kcal/mol/Å)
C1    -1.101  1.134   -1.188  0.1              -0.3             0.2
C2    0.323   0.629   -0.960  0.8              -1.2             -1.4
C3    1.303   1.790   -1.124  17.0             -60.9            -52.2
C4    0.666   -0.433  -2.005  -0.6             -0.9             0.1
C5    0.478   0.006   0.449   -0.4             0.0              0.0
C6    0.207   1.004   1.570   -0.3             -0.6             -0.5
O7    0.869   1.949   1.886   0.5              0.8              -0.4
O8    -0.932  0.681   2.225   0.0              -0.1             0.4
C9    -1.549  -0.478  1.648   -0.6             0.4              0.1
C10   -0.479  -1.144  0.782   0.3              0.3              -0.4
C11   0.256   -2.218  1.551   0.3              -0.2             0.2
F12   -0.627  -3.223  1.918   0.1              0.1              -0.1
H13   -1.827  0.320   -1.169  0.2              0.3              0.1
H14   -1.169  1.612   -2.165  -0.1             0.0              -0.1
H15   -1.386  1.872   -0.436  -0.2             0.2              0.0
H16   1.107   2.538   -0.490  -17.5            64.7             55.7
H17   2.329   1.464   -0.946  0.0              -1.1             -1.0
H18   1.243   2.174   -2.143  0.3              -1.3             -0.7
H19   0.593   -0.005  -3.004  0.0              0.1              0.1
H20   1.687   -0.794  -1.870  -0.1             0.1              0.1
H21   -0.007  -1.290  -1.964  0.1              0.2              -0.1
H22   1.521   -0.306  0.549   0.1              -0.1             0.0
H23   -1.886  -1.115  2.461   0.0              0.0              0.0
H24   -2.410  -0.154  1.066   0.3              -0.2             0.1
H25   -0.925  -1.593  -0.103  -0.1             0.0              0.0
H26   1.039   -2.668  0.941   -0.1             0.1              0.1
H27   0.697   -1.815  2.465   -0.1             -0.1             -0.2

## CC(=O)Nc1cccnc1CCl

atom  x (Å)   y (Å)   z (Å)   Fx (kcal/mol/Å)  Fy (kcal/mol/Å)  Fz (kcal/mol/Å)
C1    0.189   -3.339  0.439   0.2              -0.6             -0.6
C2    -0.394  -1.985  0.755   -0.3             0.4              0.5
O3    -1.185  -1.813  1.660   -0.1             -0.3             0.2
N4    0.079   -0.971  -0.041  0.9              0.0              -1.0
C5    -0.273  0.385   0.029   -0.5             0.1              0.4
C6    -1.469  0.832   0.585   -0.9             0.7              0.4
C7    -1.734  2.194   0.567   1.7              -3.5             -0.6
C8    -0.811  3.058   -0.003  22.3             -145.7           5.9
N9    0.341   2.642   -0.531  2.0              -3.1             -0.9
C10   0.608   1.337   -0.506  0.5              0.5              -0.4
C11   1.944   0.947   -1.054  0.3              0.3              0.0
Cl12  1.802   -0.017  -2.573  0.0              -0.1             -0.1
H13   0.578   -3.408  -0.575  -0.2             0.1              0.5
H14   -0.581  -4.090  0.591   0.3              0.2              -0.1
H15   1.000   -3.538  1.139   -0.1             -0.1             0.1
H16   0.700   -1.229  -0.791  -0.4             0.1              0.5
H17   -2.157  0.128   1.022   0.2              -0.1             -0.1
H18   -2.652  2.577   0.987   -0.3             0.3              0.2
H19   -0.970  3.996   -0.031  -25.3            151.2            -4.8
H20   2.501   1.842   -1.303  -0.1             -0.3             0.1
H21   2.506   0.325   -0.363  0.1              -0.1             0.1

## CS/N=C\C=C/c1ccc(C)cc1

atom  x (Å)   y (Å)   z (Å)   Fx (kcal/mol/Å)  Fy (kcal/mol/Å)  Fz (kcal/mol/Å)
C1    -0.211  5.206   2.649   0.1              0.8              -0.2
S2    -1.164  3.767   2.179   0.1              -0.4             -0.2
N3    0.011   3.045   1.203   -1.1             -0.3             0.3
C4    -0.283  1.968   0.560   2.7              -0.4             -1.3
C5    -1.580  1.318   0.497   -10.8            -2.9             -0.7
C6    -1.813  0.080   0.016   -85.4            -24.3            -7.7
C7    -0.821  -0.911  -0.410  -8.3             -3.0             -2.1
C8    -1.132  -1.773  -1.467  1.7              -1.0             -1.4
C9    -0.216  -2.715  -1.913  -0.7             0.5              -0.2
C10   1.033   -2.847  -1.306  0.7              -0.5             -0.1
C11   2.035   -3.848  -1.806  -0.5             0.5              0.6
C12   1.327   -2.016  -0.226  0.2              0.5              -0.4
C13   0.419   -1.063  0.218   -0.1             1.1              2.2
H14   0.041   5.798   1.774   -0.2             -0.2             0.3
H15   -0.842  5.791   3.317   0.2              -0.3             -0.2
H16   0.692   4.902   3.171   0.0              -0.1             0.1
H17   0.528   1.550   -0.028  -0.3             0.0              0.1
H18   -2.432  1.915   0.804   0.9              -0.1             0.3
H19   -3.159  -0.317  -0.120  101.7            29.9             10.2
H20   -2.097  -1.692  -1.948  -0.6             0.1              0.5
H21   -0.477  -3.363  -2.741  0.0              0.3              0.4
H22   2.681   -3.400  -2.562  0.2              0.2              -0.2
H23   2.671   -4.204  -0.998  0.0              0.0              0.0
H24   1.542   -4.705  -2.259  -0.2             -0.3             -0.1
H25   2.277   -2.121  0.282   -0.4             0.0              0.0
H26   0.661   -0.457  1.081   -0.1             -0.3             -0.2

## C#CC/C=C/[C@H](OC=C)C(C)=O

atom  x (Å)   y (Å)   z (Å)   Fx (kcal/mol/Å)  Fy (kcal/mol/Å)  Fz (kcal/mol/Å)
C1    0.627   -2.616  3.583   0.4              0.1              -0.5
C2    1.293   -2.322  2.622   -0.2             -0.1             0.4
C3    2.081   -1.953  1.450   0.1              0.6              0.2
C4    1.332   -1.149  0.423   -0.2             0.0              -0.5
C5    0.047   -0.817  0.511   0.2              -0.2             0.4
C6    -0.691  -0.016  -0.519  1.5              0.4              -0.4
O7    0.167   0.252   -1.610  0.3              -0.3             0.2
C8    -0.427  0.750   -2.725  -1.0             0.6              -1.2
C9    -1.713  1.063   -2.898  1.3              -0.2             0.0
C10   -1.186  1.267   0.162   -4.1             6.3              6.0
C11   -0.261  2.449   0.144   -31.0            61.6             56.0
O12   -2.257  1.263   0.722   -0.8             -2.1             -0.8
H13   0.051   -2.879  4.434   -0.2             0.0              0.2
H14   2.960   -1.389  1.774   -0.3             -0.2             0.0
H15   2.466   -2.860  0.980   0.2              -0.2             -0.1
H16   1.902   -0.848  -0.447  -0.1             -0.1             0.3
H17   -0.542  -1.110  1.372   0.1              0.1              -0.1
H18   -1.573  -0.568  -0.855  -0.2             0.4              0.2
H19   0.304   0.882   -3.509  -0.1             -0.2             0.3
H20   -2.013  1.446   -3.860  0.0              0.1              -0.1
H21   -2.469  0.955   -2.138  -0.3             0.0              0.4
H22   -0.747  3.435   1.028   37.0             -75.3            -67.5
H23   0.745   2.141   0.425   -0.6             3.8              4.2
H24   -0.212  2.851   -0.867  -2.0             5.0              2.6

## CC(=O)NCC(=O)CS

atom  x (Å)   y (Å)   z (Å)   Fx (kcal/mol/Å)  Fy (kcal/mol/Å)  Fz (kcal/mol/Å)
C1    2.410   2.287   0.259   -0.3             0.1              -0.2
C2    1.692   1.204   -0.506  0.2              -0.5             -1.8
O3    2.007   0.884   -1.639  -0.1             0.4              0.8
N4    0.655   0.613   0.139   21.3             -21.2            -103.0
C5    -0.062  -0.467  -0.471  0.0              -0.6             -1.5
C6    -1.008  -1.085  0.525   0.2              0.6              0.7
O7    -1.039  -0.734  1.685   0.1              0.0              -0.4
C8    -1.944  -2.144  0.003   0.1              -0.5             -0.3
S9    -3.431  -1.347  -0.669  -0.1             0.0              -0.2
H10   3.475   2.072   0.244   0.0              0.0              0.0
H11   2.070   2.379   1.288   -0.2             -0.1             0.1
H12   2.254   3.233   -0.255  0.0              -0.3             0.1
H13   0.471   0.787   1.029   -21.1            22.1             105.7
H14   -0.629  -0.138  -1.344  0.1              -0.1             -0.1
H15   0.625   -1.241  -0.827  -0.1             -0.1             -0.2
H16   -2.207  -2.831  0.802   0.0              0.0              0.0
H17   -1.504  -2.691  -0.829  -0.1             0.1              0.0
H18   -3.817  -0.797  0.488   0.0              0.1              0.1

## C[C@H](Cc1ccc(F)cc1)OC(=O)CCN

atom  x (Å)   y (Å)   z (Å)   Fx (kcal/mol/Å)  Fy (kcal/mol/Å)  Fz (kcal/mol/Å)
C1    -1.657  2.429   -0.679  -0.2             -0.3             -0.2
C2    -1.226  1.080   -1.205  -0.2             0.4              -0.2
C3    -1.822  -0.105  -0.440  -0.1             -0.5             -0.2
C4    -1.399  -0.180  1.001   -0.8             0.4              0.3
C5    -0.217  -0.831  1.360   0.5              -0.3             -0.7
C6    0.202   -0.883  2.684   0.1              -0.2             -0.2
C7    -0.582  -0.278  3.648   0.2              -0.1             0.8
F8    -0.186  -0.326  4.933   0.0              0.0              -0.1
C9    -1.764  0.367   3.339   -0.6             0.5              -0.9
C10   -2.164  0.410   2.007   1.2              -0.6             0.3
O11   0.215   1.065   -1.097  0.3              -0.4             -0.4
C12   0.865   0.153   -1.831  -0.4             0.6              0.3
O13   0.323   -0.599  -2.606  -0.1             -0.3             -0.2
C14   2.344   0.185   -1.558  1.2              0.6              -0.6
C15   3.012   -1.110  -1.979  -2.6             1.1              1.5
N16   2.412   -2.233  -1.255  -107.6           144.8            4.3
H17   -1.355  2.548   0.360   0.0              0.2              0.2
H18   -1.205  3.225   -1.267  0.0              0.0              0.0
H19   -2.741  2.522   -0.741  0.1              0.0              0.0
H20   -1.483  0.972   -2.259  0.1              0.1              0.4
H21   -2.908  -0.019  -0.508  0.2              0.1              0.0
H22   -1.538  -1.019  -0.960  -0.1             0.3              0.2
H23   0.391   -1.312  0.602   -0.2             0.2              0.4
H24   1.113   -1.387  2.969   0.0              0.1              0.0
H25   -2.353  0.818   4.124   0.1              -0.1             0.1
H26   -3.090  0.907   1.750   -0.5             0.2              -0.1
H27   2.492   0.368   -0.495  -0.1             0.0              0.0
H28   2.764   1.036   -2.101  -0.3             -0.1             0.3
H29   2.945   -1.217  -3.065  -0.1             -0.3             0.1
H30   4.067   -1.057  -1.716  0.4              -0.3             0.4
H31   2.937   -2.948  -1.308  111.0            -148.8           -7.3
H32   1.538   -2.478  -1.702  -1.5             2.9              1.4